Deprotonation enthalpies, calculated (gas phase, 298.15 K, from a machine-learned potential, ±0.5 kcal/mol)

C=Cc1cccc(C(=O)NC)c1:

| ion formed | atom | deprotonation enthalpy (kcal/mol) |
| --- | --- | --- |
| C=Cc1cccc(C(=O)[N-]C)c1 | N | 352.3 |

O=C(O)c1nc(Cl)c[nH]1:

| ion formed | atom | deprotonation enthalpy (kcal/mol) |
| --- | --- | --- |
| O=C(O)c1nc(Cl)c[n-]1 | N | 326.0 |
| O=C([O-])c1nc(Cl)c[nH]1 | O | 332.1 |

C#CC(N)C(=O)NCSC:

| ion formed | atom | deprotonation enthalpy (kcal/mol) |
| --- | --- | --- |
| C#CC(N)C(=O)[N-]CSC | N | 346.9 |
| C#C[C-](N)C(=O)NCSC | C | 352.1 |
| [C-]#CC(N)C(=O)NCSC | C | 366.0 |
| C#CC([NH-])C(=O)NCSC | N | 368.6 |

NCC(C=O)CC1CC1:

| ion formed | atom | deprotonation enthalpy (kcal/mol) |
| --- | --- | --- |
| NC[C-](C=O)CC1CC1 | C | 359.1 |
| [NH-]CC(C=O)CC1CC1 | N | 384.9 |

SCC#CCc1ccccc1:

| ion formed | atom | deprotonation enthalpy (kcal/mol) |
| --- | --- | --- |
| [S-]CC#CCc1ccccc1 | S | 345.6 |

NN(C1NCNCC1C(F)(F)F)C(F)(F)F:

| ion formed | atom | deprotonation enthalpy (kcal/mol) |
| --- | --- | --- |
| NN(C1[N-]CNCC1C(F)(F)F)C(F)(F)F | N | 364.5 |
| [NH-]N(C1NCNCC1C(F)(F)F)C(F)(F)F | N | 368.2 |
| NN(C1NC[N-]CC1C(F)(F)F)C(F)(F)F | N | 370.6 |

OCCOC=CC1CCC1:

| ion formed | atom | deprotonation enthalpy (kcal/mol) |
| --- | --- | --- |
| [O-]CCOC=CC1CCC1 | O | 369.8 |

CSC1(F)C(N)CC1C(=O)O:

| ion formed | atom | deprotonation enthalpy (kcal/mol) |
| --- | --- | --- |
| CSC1(F)C(N)CC1C(=O)[O-] | O | 334.6 |
| CSC1(F)[C-](C(=O)O)CC1N | C | 357.0 |
| CSC1(F)C([NH-])CC1C(=O)O | N | 378.1 |

CNS(=O)(=O)CCO:

| ion formed | atom | deprotonation enthalpy (kcal/mol) |
| --- | --- | --- |
| C[N-]S(=O)(=O)CCO | N | 339.1 |
| CNS(=O)(=O)[CH-]CO | C | 360.0 |

[N-]=[N+]=NC=CCS:

| ion formed | atom | deprotonation enthalpy (kcal/mol) |
| --- | --- | --- |
| [N-]=[N+]=NC=CC[S-] | S | 346.8 |

C#CN1CCN(Cl)CC1:

| ion formed | atom | deprotonation enthalpy (kcal/mol) |
| --- | --- | --- |
| [C-]#CN1CCN(Cl)CC1 | C | 376.0 |